Distorted molecules, computed positions (Å) and forces (eV/Å, ±0.009). Atoms in the order of the SMILES, hydrogens last

**N#CC/C=C\C=C\[SiH3]**

Energy above the relaxed shape: 2.60 eV

17
positions, forces
N -0.51 2.04 4.08 0.03 -1.41 -1.31
C -0.30 1.16 3.32 1.33 0.02 0.14
C 0.29 0.02 2.45 0.42 0.91 1.95
C 1.30 0.52 1.35 0.37 -0.04 17.26
C 1.23 0.39 0.19 -1.01 -0.59 -16.14
C 0.07 -0.07 -0.65 1.52 0.56 7.81
C 0.02 -0.18 -1.88 1.51 0.67 -10.57
Si -1.41 -0.82 -2.98 1.52 1.29 0.05
H -0.54 -0.47 2.05 -1.52 -0.83 -0.98
H 0.71 -0.76 3.20 -0.25 1.70 -1.47
H 2.16 0.74 1.97 0.44 0.70 -0.95
H 2.06 0.73 -0.47 -0.26 -0.30 0.54
H -0.75 -0.42 -0.12 -1.49 -0.63 1.29
H 0.91 0.30 -2.51 -1.44 -1.12 1.29
H -1.03 -1.95 -3.87 -0.01 0.28 0.18
H -1.89 0.37 -3.80 0.10 -0.74 0.36
H -2.30 -1.24 -1.96 -1.25 -0.47 0.56

Bond to hydrogen, length, relaxed length, force on H away from its neighbour:
C3–H9 1.04 1.08 1.97
C3–H10 1.16 1.09 -2.18
C4–H11 1.08 1.08 -0.05
C5–H12 1.11 1.09 -0.61
C6–H13 1.04 1.09 2.05
C7–H14 1.19 1.10 -2.21
Si8–H15 1.49 1.47 -0.32
Si8–H16 1.52 1.48 -0.80
Si8–H17 1.42 1.48 1.33

**C=C[C@@H]1CC[C@H](c2ccncc2)C1=O**

Energy above the relaxed shape: 7.74 eV

27
positions, forces
C 1.50 1.94 2.59 7.58 5.06 1.11
C 0.47 1.38 2.42 -17.21 -5.79 1.34
C -0.09 -0.07 2.09 8.22 0.12 2.77
C 1.01 -0.85 1.33 2.74 0.26 2.03
C 0.24 -1.90 0.58 4.48 2.09 -7.05
C -0.99 -1.14 -0.02 10.43 5.68 1.48
C -0.79 -0.45 -1.40 6.80 -0.69 0.26
C -1.79 0.22 -1.99 6.26 -0.59 -2.63
C -1.53 0.82 -3.16 0.18 2.73 -3.82
N -0.30 0.91 -3.82 -7.80 2.70 -1.50
C 0.64 0.35 -3.27 7.32 -2.20 1.71
C 0.63 -0.31 -2.09 -5.43 -1.98 4.32
C -1.01 -0.09 1.13 -13.19 3.63 -5.46
O -2.12 0.66 1.12 4.95 -2.72 0.38
H 2.26 1.45 2.23 4.80 -2.33 -1.44
H 1.70 2.91 2.88 -0.21 1.76 0.78
H -0.58 1.75 2.80 2.19 0.70 -0.71
H -0.43 -0.63 2.98 0.07 0.47 0.07
H 1.93 -1.18 1.94 -1.90 -0.20 -0.41
H 1.54 -0.09 0.77 -0.55 -0.16 -0.96
H 1.09 -2.40 -0.30 -2.72 1.24 2.28
H 0.09 -2.65 1.18 -1.63 -3.99 2.99
H -1.69 -1.70 -0.14 -8.28 -5.65 -0.37
H -2.60 0.17 -1.55 -8.03 0.19 3.52
H -2.37 1.40 -3.62 1.09 -0.65 0.10
H 1.66 0.46 -3.72 -0.73 -0.09 -0.05
H 1.37 -0.86 -1.51 0.58 0.40 -0.73

Bond to hydrogen, length, relaxed length, force on H away from its neighbour:
C1–H15 0.97 1.08 5.45
C1–H16 1.03 1.08 1.83
C2–H17 1.18 1.08 -1.96
C3–H18 1.11 1.10 -0.20
C4–H19 1.15 1.08 -1.68
C4–H20 1.08 1.09 0.11
C5–H21 1.32 1.09 -3.74
C5–H22 0.97 1.10 5.18
C6–H23 0.90 1.09 9.96
C8–H24 0.92 1.08 8.71
C9–H25 1.12 1.09 -1.20
C11–H26 1.12 1.08 -0.65
C12–H27 1.09 1.09 -0.20